# Tautomeric equilibria, calculated (gas phase, 298.15 K, from a machine-learned potential, ±1.7 kJ/mol)

tautomer A	tautomer B	ΔH (A to B) (kJ/mol)	ΔG (A to B) (kJ/mol)	B at equilibrium (%)
C#CCNC(=O)CC(F)(F)F	C#CCN=C(O)CC(F)(F)F	56	60	<1
C#CCNC(=O)CC(F)(F)F	C#CCNC(O)=CC(F)(F)F	85	88	<1
C#CCNC(=O)CC1CC1	C#CCNC(O)=CC1CC1	95	99	<1
C#CCNC(=O)CC1CC1	C#CCN=C(O)CC1CC1	59	62	<1
C#CCNC(=O)CC=O	C#CCN=C(O)C=CO	50	55	<1
C#CCNC(=O)CC=O	C#CCNC(O)=CC=O	13	18	<1
C#CCNC(=O)CC=O	C#CCNC(=O)C=CO	-11	-7	94
C#CCNC(=O)CC=O	C#CCN=C(O)CC=O	58	60	<1
C#CCNC(=O)CCC	C#CCNC(O)=CCC	106	107	<1
C#CCNC(=O)CCC	C#CCN=C(O)CCC	56	58	<1